Bond dissociation enthalpies (computed, gas phase, 298.15 K, ±2 kJ/mol)

CC(C)(C)C(O)C=CC(=O)O

bond,radicals formed,bond dissociation enthalpy (kJ/mol)
C-C,C[C](C)C + O=C(O)C=C[CH]O,244.8
C-H,CC(C)(C)[C](O)C=CC(=O)O + [H],291.0
C-O,CC(C)(C)[CH]C=CC(=O)O + [OH],337.5
C-C,[CH3] + C[C](C)C(O)C=CC(=O)O,363.4
C-C,CC(C)(C)[CH]O + [CH]=CC(=O)O,416.4
C-H,[CH2]C(C)(C)C(O)C=CC(=O)O + [H],427.8
C-C,[CH]=CC(O)C(C)(C)C + O=[C]O,440.1
O-H,CC(C)(C)C([O])C=CC(=O)O + [H],444.7
C-H,CC(C)(C)C(O)[C]=CC(=O)O + [H],446.2
C-O,CC(C)(C)C(O)C=C[C]=O + [OH],455.6
O-H,CC(C)(C)C(O)C=CC([O])=O + [H],458.2
C-H,CC(C)(C)C(O)C=[C]C(=O)O + [H],466.6

O=C(NC[N+](=O)[O-])OCF

bond,radicals formed,bond dissociation enthalpy (kJ/mol)
C-N,[CH2]NC(=O)OCF + O=[N+][O-],232.4
C-H,O=C(N[CH][N+](=O)[O-])OCF + [H],374.9
C-O,[O]C(=O)NC[N+](=O)[O-] + [CH2]F,405.0
C-O,O=[C]NC[N+](=O)[O-] + [O]CF,406.0
C-N,[NH]C(=O)OCF + [CH2][N+](=O)[O-],410.4
C-N,O=[C]OCF + [NH]C[N+](=O)[O-],425.3
C-H,O=C(NC[N+](=O)[O-])O[CH]F + [H],429.3
N-H,O=C([N]C[N+](=O)[O-])OCF + [H],471.7
C-F,[CH2]OC(=O)NC[N+](=O)[O-] + [F],483.9

CN(C)CNS(=O)(=O)c1cccc(C2CC2)c1

bond,radicals formed,bond dissociation enthalpy (kJ/mol)
N-S,CN(C)C[NH] + O=[S](=O)c1cccc(C2CC2)c1,309.7
C-N,C[N]C + [CH2]NS(=O)(=O)c1cccc(C2CC2)c1,322.7
C-N,[CH3] + C[N]CNS(=O)(=O)c1cccc(C2CC2)c1,334.6
C-N,[CH2]N(C)C + [NH]S(=O)(=O)c1cccc(C2CC2)c1,348.8
C-S,CN(C)CN[S](=O)=O + [c]1cccc(C2CC2)c1,354.1
C-H,CN(C)[CH]NS(=O)(=O)c1cccc(C2CC2)c1 + [H],381.1
C-H,[CH2]N(C)CNS(=O)(=O)c1cccc(C2CC2)c1 + [H],392.9
C-H,CN(C)CNS(=O)(=O)c1cccc([C]2CC2)c1 + [H],407.0
N-H,CN(C)C[N]S(=O)(=O)c1cccc(C2CC2)c1 + [H],424.7
C-H,CN(C)CNS(=O)(=O)c1cccc(C2[CH]C2)c1 + [H],453.7
C-H,CN(C)CNS(=O)(=O)c1cc[c]c(C2CC2)c1 + [H],470.3
C-C,CN(C)CNS(=O)(=O)c1c[c]ccc1 + [CH]1CC1,472.3
C-H,CN(C)CNS(=O)(=O)c1c[c]cc(C2CC2)c1 + [H],472.4
C-H,CN(C)CNS(=O)(=O)c1[c]c(C2CC2)ccc1 + [H],476.2
C-H,CN(C)CNS(=O)(=O)c1[c]ccc(C2CC2)c1 + [H],480.1